Proton affinities, calculated (isolated molecules, 298.15 K, ±0.02 eV)

**NC(=O)c1ccnnc1**

ion formed: atom | proton affinity (eV)
NC(=O)c1ccn[nH+]c1: N | 9.416
NC(=O)c1cc[nH+]nc1: N | 9.366
NC(=[OH+])c1ccnnc1: O | 8.583

**NC(=O)c1cn[nH]c1**

NC(=[OH+])c1cn[nH]c1: O | 9.141
NC(=O)c1c[nH][nH+]c1: N | 9.037